## Computed reaction enthalpies from bond strengths (gas phase, 298.15 K, bond dissociation enthalpies in kJ/mol, from a machine-learned potential, ±2 kJ/mol)

c1ccc2[nH]c(C3CC3)cc2c1 + Cl -> ClC1(c2cc3ccccc3[nH]2)CC1 + [H][H]; broken C-H in c1ccc2[nH]c(C3CC3)cc2c1 398, Cl-H in Cl 431; formed C-Cl in ClC1(c2cc3ccccc3[nH]2)CC1 332, H-H in [H][H] 435; ΔH 829 - 767 = 62 kJ/mol